Tautomeric equilibria, calculated (isolated molecules, 298.15 K, ±0.3 kcal/mol):

tautomer A: tautomer B, ΔH (A to B) (kcal/mol), ΔG (A to B) (kcal/mol), B at equilibrium (%)
CC=C(O)CN: CCC(=O)CN, -8.8, -9.8, >99
CC=C(O)CN: CCC(O)C=N, -1.1, -0.7, 78
CC=C(O)CN: CCC(O)=CN, -2.1, -2.0, 97
CCC(O)=CBr: CCC(=O)CBr, -7.2, -7.9, >99
CCC(O)=CBr: CC=C(O)CBr, 0.8, 0.4, 32
CCC=C(C)O: CCCC(C)=O, -10.9, -11.1, >99
CCC=C(C)O: C=C(O)CCC, 0.9, 1.2, 12